Calculated isomers (isolated molecules, 298.15 K)

C14H17NOS (±3 kJ/mol)

isomer: enthalpy above the lowest of these (kJ/mol)
COc1ccc([C@@H](CN)Cc2cccs2)cc1: 91.3
C=C[C@@H](S/C=C\NC(C)=O)c1ccc(C)cc1: 67.3
CC(C)(C)CSC(=O)Cc1ccc(C#N)cc1: 0.0

C17H20N3OPS (±1.4 kJ/mol)

CP(C)c1c(/N=C\[C@@H]2CCOC2)cncc1Sc1cccnc1: 7.0
CP(C)c1c(/N=C/[C@@H]2CCOC2)cncc1Sc1cccnc1: 0.0

C15H22N4O4 (±1.4 kJ/mol)

CC(=O)[C@@H]1N[C@@H](COc2cnc(/C=N\O)[nH]2)O[C@@H]2CCCC[C@@H]21: 32.9
CC(=O)[C@@H]1N[C@@H](COc2cnc(/C=N\O)[nH]2)O[C@@H]2CCCC[C@H]21: 15.9
CC(=O)[C@@H]1N[C@@H](COc2cnc(/C=N\O)[nH]2)O[C@H]2CCCC[C@@H]21: 15.3
CC(=O)[C@@H]1N[C@H](COc2cnc(/C=N/O)[nH]2)O[C@@H]2CCCC[C@@H]21: 0.0

C17H28O3S (±4 kJ/mol)

C=C[C@@H]1[C@@H]2C[C@@H](C(C)C)SCO[C@H]2CCC[C@H]1C(=O)OC: 11.8
COC(=O)[C@@]1(S)CC[C@@H](CO[C@@]23CCCCC[C@@H]2CC3)C1: 0.0

C7H13NO2S (±0.9 kJ/mol)

CS[C@@H]1CCC[C@H](C(=O)O)N1: 5.1
CS[C@@H]1CCC[C@@H](C(=O)O)N1: 0.0

C11H8N2O5 (±1.2 kJ/mol)

C=C/C=C(\C(=O)[N+](=O)[O-])c1ccc([N+](=O)[O-])cc1: 6.2
C=C/C=C(/C(=O)[N+](=O)[O-])c1ccc([N+](=O)[O-])cc1: 0.0

C9H11NO3 (±2 kJ/mol)

C#CN1CC[C@@H](C(=O)OC)CC1=O: 113.6
C#CCC(=O)CCC(=O)NC(C)=O: 57.2
CC(=O)CC(=O)CCC(=O)CC#N: 0.0

C8H15NO2 (±0.9 kJ/mol)

CC(=O)N[C@H]1CC[C@H](O)CC1: 0.5
CC(=O)N[C@H]1CC[C@@H](O)CC1: 0.0